# Bonds broken and formed (calculated, isolated molecules, 298.15 K, bond dissociation enthalpies in kJ/mol, ±2 kJ/mol)

CSc1cc(Br)c(C(C)(C)C)o1 + Cl (hydrogen chloride) → CSc1oc(C(C)(C)C)c(Br)c1Cl + [H][H] (hydrogen); broken C-H in CSc1cc(Br)c(C(C)(C)C)o1 506.8, Cl-H in Cl (hydrogen chloride) 431.1; formed C-Cl in CSc1oc(C(C)(C)C)c(Br)c1Cl 426.8, H-H in [H][H] (hydrogen) 435.4; ΔH 937.9 - 862.2 = 75.7 kJ/mol